# Tautomers, calculated (isolated molecules, 298.15 K, ±2 kJ/mol)

tautomer A	tautomer B	ΔH (A to B) (kJ/mol)	ΔG (A to B) (kJ/mol)
CC(=O)Nc1ccc(C=O)nn1	C=C(O)N=c1ccc(C=O)n[nH]1	114	118
CC(=O)Nc1ccc(C=O)nn1	CC(O)=Nc1ccc(C=O)nn1	23	27
CC(=O)Nc1ccc(C=O)nn1	CC(=O)N=C1C=CC(C=O)N=N1	183	181
CC(=O)Nc1ccc(C=O)nn1	CC(=O)N=C1C=CC(=CO)N=N1	140	141